Bond dissociation enthalpies (calculated, isolated molecules, 298.15 K, ±2 kJ/mol)

NC(=O)C12CCC1CC2:

bond: radicals formed; bond dissociation enthalpy (kJ/mol)
C-C: N[C]=O + C1CC2CC[C]12; 391.0
C-N: [NH2] + O=[C]C12CCC1CC2; 408.6
C-H: NC(=O)C12[CH]CC1CC2 + [H]; 409.4
C-H: NC(=O)C12C[CH]C1CC2 + [H]; 414.7
C-H: NC(=O)C12CC[C]1CC2 + [H]; 433.1
N-H: [NH]C(=O)C12CCC1CC2 + [H]; 466.3

C#CCC(=O)CC=O:

C-C: C#C[CH2] + O=[C]CC=O; 304.4
C-C: C#CCC([CH2])=O + [CH]=O; 318.8
C-C: C#CC[C]=O + [CH2]C=O; 322.1
C-H: C#C[CH]C(=O)CC=O + [H]; 354.6
C-H: C#CCC(=O)C[C]=O + [H]; 374.1
C-H: C#CCC(=O)[CH]C=O + [H]; 378.3
C-C: [C]#C + [CH2]C(=O)CC=O; 495.0
C-H: [C]#CCC(=O)CC=O + [H]; 558.9